**Calculated heats of reaction (gas phase, 298.15 K, from a machine-learned potential, ±3 kJ/mol)**

reaction	type	ΔH (kJ/mol)
CC(C)(C)C1OCOO1 + chlorine (ClCl) → CC(C)(C)C1(Cl)OCOO1 + hydrogen chloride (Cl)	chlorination of a saturated carbon	-135
c1cnc2c(c1)CCN2 + chlorine (ClCl) → Clc1cnc2c(c1)CCN2 + hydrogen chloride (Cl)	chlorination of the aromatic ring	-119
Oc1cnc(O)nn1 + nitric acid (O[N+](=O)[O-]) → O=[N+]([O-])c1nc(O)nnc1O + water (O)	nitration of the aromatic ring with nitric acid	-92
Cc1nccc(C=O)n1 + methylamine (CN) → CN=Cc1ccnc(C)n1 + water (O)	imine formation with methylamine	-31
NCC1(N)CCOCO1 + methane (C) → CC1(N)CCOCO1 + methylamine (CN)	exchange of groups with methane	24
N=CC=CCO + 1,3-butadiene (C=CC=C) → N=CC1CC=CCC1CO	Diels-Alder reaction with 1,3-butadiene	-164
C=CN(C)CS + hydrogen chloride (Cl) → CN(CS)CCCl	addition of hydrogen chloride to the C=C bond	-36
C#CCCC(=O)N=C + chlorine (ClCl) → C#CC(Cl)CC(=O)N=C + hydrogen chloride (Cl)	chlorination of a saturated carbon	-110